# Conformers, computed (gas phase, atoms numbered as in the SMILES, hydrogens last, ±0.4 kJ/mol)

## C=CCNC(=O)[C@@H](C=C)C[N+](=O)[O-]

conformer  shape                                                                                       energy above the lowest (kJ/mol)
1          C1-C2-C3-N4 -120°; C2-C3-N4-C5 -98°; C3-N4-C5-O6 -5°; N4-C5-C7-C8 36°; C5-C7-C8-C9 -118°    0.00
2          C1-C2-C3-N4 -122°; C2-C3-N4-C5 -99°; C3-N4-C5-O6 -10°; N4-C5-C7-C8 101°; C5-C7-C8-C9 -126°  0.54
3          C1-C2-C3-N4 8°; C2-C3-N4-C5 -98°; C3-N4-C5-O6 -4°; N4-C5-C7-C8 95°; C5-C7-C8-C9 13°         2.00
4          C1-C2-C3-N4 -9°; C2-C3-N4-C5 125°; C3-N4-C5-O6 -2°; N4-C5-C7-C8 102°; C5-C7-C8-C9 -125°     2.31
5          C1-C2-C3-N4 -110°; C2-C3-N4-C5 84°; C3-N4-C5-O6 4°; N4-C5-C7-C8 41°; C5-C7-C8-C9 -120°      2.96

## C=CC[C@@H]1C=C1C(F)(F)F

conformer  shape                                                  energy above the lowest (kJ/mol)
1          C1-C2-C3-C4 116°; C2-C3-C4-C5 146°; C5-C6-C7-F8 121°   0.00
2          C1-C2-C3-C4 -115°; C2-C3-C4-C5 32°; C5-C6-C7-F8 -118°  0.67
3          C1-C2-C3-C4 -5°; C2-C3-C4-C5 147°; C5-C6-C7-F8 126°    0.95
4          C1-C2-C3-C4 -117°; C2-C3-C4-C5 -89°; C5-C6-C7-F8 120°  1.10
5          C1-C2-C3-C4 119°; C2-C3-C4-C5 -84°; C5-C6-C7-F8 121°   1.30

## C#Cc1cnc2cc([C@@H](CNC(C)=O)c3cnc[nH]3)ccc2c1

conformer  shape                                                                                                                                    energy above the lowest (kJ/mol)
1          C7-C8-C9-C10 87°; C8-C9-C10-N11 58°; C9-C10-N11-C12 111°; C10-N11-C12-C13 176°; C8-C9-C15-C16 49°; hydrogen bond N19-H···O14 1.87 Å      0.00
2          C7-C8-C9-C10 -90°; C8-C9-C10-N11 63°; C9-C10-N11-C12 109°; C10-N11-C12-C13 -180°; C8-C9-C15-C16 43°; hydrogen bond N19-H···O14 1.90 Å    0.84
3          C7-C8-C9-C10 90°; C8-C9-C10-N11 -176°; C9-C10-N11-C12 -109°; C10-N11-C12-C13 -177°; C8-C9-C15-C16 75°; hydrogen bond N19-H···O14 1.90 Å  2.26
4          C7-C8-C9-C10 -51°; C8-C9-C10-N11 -104°; C9-C10-N11-C12 -74°; C10-N11-C12-C13 -179°; C8-C9-C15-C16 -8°; hydrogen bond N19-H···O14 2.04 Å  9.02
5          C7-C8-C9-C10 -31°; C8-C9-C10-N11 -173°; C9-C10-N11-C12 76°; C10-N11-C12-C13 -176°; C8-C9-C15-C16 144°                                    14.42

## CC(=O)NC[C@@](O)(C#N)CC#N

conformer  shape                                                                                                                        energy above the lowest (kJ/mol)
1          C1-C2-N4-C5 -180°; C2-N4-C5-C6 68°; N4-C5-C6-O7 -81°; C5-C6-O7-H19 35°; C5-C6-C10-C11 -61°; hydrogen bond O7-H···O3 1.76 Å   0.00
2          C1-C2-N4-C5 -178°; C2-N4-C5-C6 65°; N4-C5-C6-O7 -83°; C5-C6-O7-H19 38°; C5-C6-C10-C11 -61°; hydrogen bond O7-H···O3 1.76 Å   0.11
3          C1-C2-N4-C5 -170°; C2-N4-C5-C6 -74°; N4-C5-C6-O7 80°; C5-C6-O7-H19 -29°; C5-C6-C10-C11 -45°; hydrogen bond O7-H···O3 1.78 Å  2.72
4          C1-C2-N4-C5 180°; C2-N4-C5-C6 68°; N4-C5-C6-O7 -81°; C5-C6-O7-H19 35°; C5-C6-C10-C11 176°; hydrogen bond O7-H···O3 1.77 Å    10.80
5          C1-C2-N4-C5 -176°; C2-N4-C5-C6 -94°; N4-C5-C6-O7 -174°; C5-C6-O7-H19 -178°; C5-C6-C10-C11 172°                               11.59

## NCC(=O)O/N=C\O

conformer  shape                                                                                    energy above the lowest (kJ/mol)
1          H9-N1-C2-C3 58°; N1-C2-C3-O4 0°; C2-C3-O5-N6 0°; C3-O5-N6-C7 180°; N6-C7-O8-H14 0°       0.00
2          H9-N1-C2-C3 57°; N1-C2-C3-O4 -1°; C2-C3-O5-N6 180°; C3-O5-N6-C7 180°; N6-C7-O8-H14 0°    4.69
3          H9-N1-C2-C3 -34°; N1-C2-C3-O4 11°; C2-C3-O5-N6 -1°; C3-O5-N6-C7 178°; N6-C7-O8-H14 0°    5.72
4          H9-N1-C2-C3 -56°; N1-C2-C3-O4 108°; C2-C3-O5-N6 -4°; C3-O5-N6-C7 -174°; N6-C7-O8-H14 0°  6.59
5          H9-N1-C2-C3 158°; N1-C2-C3-O4 -22°; C2-C3-O5-N6 173°; C3-O5-N6-C7 173°; N6-C7-O8-H14 0°  10.30

## CC#C[SiH2]OCOC(C)=O

conformer  shape                                                                      energy above the lowest (kJ/mol)
1          C3-Si4-O5-C6 80°; Si4-O5-C6-O7 -77°; O5-C6-O7-C8 87°; C6-O7-C8-C9 -175°    0.00
2          C3-Si4-O5-C6 -79°; Si4-O5-C6-O7 41°; O5-C6-O7-C8 83°; C6-O7-C8-C9 -176°    1.60
3          C3-Si4-O5-C6 -39°; Si4-O5-C6-O7 -58°; O5-C6-O7-C8 174°; C6-O7-C8-C9 -178°  4.49
4          C3-Si4-O5-C6 39°; Si4-O5-C6-O7 58°; O5-C6-O7-C8 -175°; C6-O7-C8-C9 178°    4.51
5          C3-Si4-O5-C6 81°; Si4-O5-C6-O7 134°; O5-C6-O7-C8 -76°; C6-O7-C8-C9 175°    5.20